**Isomers (calculated, isolated molecules, 298.15 K, ±0.9 kJ/mol)**

C9H16N4O3

| isomer | relative enthalpy (kJ/mol) |
| --- | --- |
| CCCO[C@H]1CC[C@@H](NO)Nc2nnoc21 | 0.0 |
| CCCO[C@H]1CC[C@H](NO)Nc2nnoc21 | 3.4 |

C6H6O4

| isomer | relative enthalpy (kJ/mol) |
| --- | --- |
| O=CC(C=O)/C=C\C(=O)O | 0.0 |
| O=CC(C=O)/C=C/C(=O)O | 7.8 |

C9H16

| isomer | relative enthalpy (kJ/mol) |
| --- | --- |
| C=C[C@H]1CCCC[C@@H]1C | 0.0 |
| C=C[C@H]1CCCC[C@H]1C | 7.7 |

C6H5NO4

| isomer | relative enthalpy (kJ/mol) |
| --- | --- |
| N#CCC(=O)/C=C(\O)C(=O)O | 0.0 |
| N#CCC(=O)/C=C(/O)C(=O)O | 3.3 |